## Calculated proton affinities of C#CCCSCF (gas phase, 298.15 K, from a machine-learned potential, ±0.4 kcal/mol)

| ion formed | atom | proton affinity (kcal/mol) |
| --- | --- | --- |
| C#CCC[SH+]CF | S | 192.1 |